## Conformers (calculated, isolated molecules, atoms numbered as in the SMILES, hydrogens last, from a machine-learned potential, ±0.1 kcal/mol)

### C[C@H]1CC[C@](NC(=O)Nc2cccs2)(C(C)(F)F)C1

| conformer | shape | energy above the lowest (kcal/mol) |
| --- | --- | --- |
| 1 | C4-C5-N6-C7 154°; C5-N6-C7-O8 2°; N6-C7-N9-C10 15°; C7-N9-C10-C11 -92°; C4-C5-C15-C16 -177° | 0.00 |
| 2 | C4-C5-N6-C7 -43°; C5-N6-C7-O8 -3°; N6-C7-N9-C10 -8°; C7-N9-C10-C11 -87°; C4-C5-C15-C16 66° | 0.43 |
| 3 | C4-C5-N6-C7 156°; C5-N6-C7-O8 -1°; N6-C7-N9-C10 179°; C7-N9-C10-C11 -179°; C4-C5-C15-C16 -177° | 2.03 |
| 4 | C4-C5-N6-C7 -50°; C5-N6-C7-O8 6°; N6-C7-N9-C10 -177°; C7-N9-C10-C11 177°; C4-C5-C15-C16 59° | 2.12 |
| 5 | C4-C5-N6-C7 -41°; C5-N6-C7-O8 155°; N6-C7-N9-C10 179°; C7-N9-C10-C11 -177°; C4-C5-C15-C16 171° | 2.25 |

### C[C@H]1CC[C@@](NC(=O)Nc2cccs2)(C(C)(F)F)C1

| conformer | shape | energy above the lowest (kcal/mol) |
| --- | --- | --- |
| 1 | C4-C5-N6-C7 -64°; C5-N6-C7-O8 -13°; N6-C7-N9-C10 177°; C7-N9-C10-C11 -178°; C4-C5-C15-C16 174° | 0.00 |
| 2 | C4-C5-N6-C7 30°; C5-N6-C7-O8 -147°; N6-C7-N9-C10 -178°; C7-N9-C10-C11 177°; C4-C5-C15-C16 177° | 0.03 |
| 3 | C4-C5-N6-C7 -155°; C5-N6-C7-O8 4°; N6-C7-N9-C10 -179°; C7-N9-C10-C11 179°; C4-C5-C15-C16 178° | 0.41 |
| 4 | C4-C5-N6-C7 -62°; C5-N6-C7-O8 -7°; N6-C7-N9-C10 178°; C7-N9-C10-C11 -178°; C4-C5-C15-C16 51° | 0.53 |
| 5 | C4-C5-N6-C7 -64°; C5-N6-C7-O8 12°; N6-C7-N9-C10 -178°; C7-N9-C10-C11 178°; C4-C5-C15-C16 -63° | 1.23 |

### CC(=O)Nc1cccc(/C=C/C#N)c1

| conformer | shape | energy above the lowest (kcal/mol) |
| --- | --- | --- |
| 1 | C1-C2-N4-C5 -176°; C2-N4-C5-C6 175°; C8-C9-C10-C11 -178° | 0.00 |
| 2 | C1-C2-N4-C5 177°; C2-N4-C5-C6 -178°; C8-C9-C10-C11 -3° | 0.55 |
| 3 | C1-C2-N4-C5 177°; C2-N4-C5-C6 2°; C8-C9-C10-C11 -4° | 0.70 |
| 4 | C1-C2-N4-C5 176°; C2-N4-C5-C6 5°; C8-C9-C10-C11 -177° | 0.87 |
| 5 | C1-C2-N4-C5 3°; C2-N4-C5-C6 132°; C8-C9-C10-C11 -2° | 3.70 |

### CC(=O)Nc1cccc(/C=C\C#N)c1

| conformer | shape | energy above the lowest (kcal/mol) |
| --- | --- | --- |
| 1 | C1-C2-N4-C5 -177°; C2-N4-C5-C6 -3°; C8-C9-C10-C11 -180° | 0.00 |
| 2 | C1-C2-N4-C5 177°; C2-N4-C5-C6 -177°; C8-C9-C10-C11 -1° | 0.78 |
| 3 | C1-C2-N4-C5 -178°; C2-N4-C5-C6 175°; C8-C9-C10-C11 4° | 0.78 |
| 4 | C1-C2-N4-C5 -176°; C2-N4-C5-C6 -6°; C8-C9-C10-C11 0° | 1.52 |
| 5 | C1-C2-N4-C5 -180°; C2-N4-C5-C6 -160°; C8-C9-C10-C11 -151° | 2.44 |

### O=C(CN[N+](=O)[O-])C[N+](=O)[O-]

| conformer | shape | energy above the lowest (kcal/mol) |
| --- | --- | --- |
| 1 | O1-C2-C3-N4 -16°; C2-C3-N4-N5 -60°; C3-N4-N5-O6 160°; O1-C2-C8-N9 -133°; C2-C8-N9-O10 -70° | 0.00 |
| 2 | O1-C2-C3-N4 156°; C2-C3-N4-N5 -54°; C3-N4-N5-O6 163°; O1-C2-C8-N9 111°; C2-C8-N9-O10 -123° | 0.16 |
| 3 | O1-C2-C3-N4 10°; C2-C3-N4-N5 -152°; C3-N4-N5-O6 159°; O1-C2-C8-N9 -176°; C2-C8-N9-O10 -77° | 1.02 |
| 4 | O1-C2-C3-N4 -44°; C2-C3-N4-N5 -73°; C3-N4-N5-O6 -162°; O1-C2-C8-N9 -133°; C2-C8-N9-O10 -159° | 1.24 |

### CC(=O)NC[C@H](CF)N=O

| conformer | shape | energy above the lowest (kcal/mol) |
| --- | --- | --- |
| 1 | C1-C2-N4-C5 -176°; C2-N4-C5-C6 73°; N4-C5-C6-C7 -168°; C5-C6-C7-F8 -55°; C5-C6-N9-O10 1° | 0.00 |
| 2 | C1-C2-N4-C5 -178°; C2-N4-C5-C6 -69°; N4-C5-C6-C7 -52°; C5-C6-C7-F8 -52°; C5-C6-N9-O10 -3° | 1.10 |
| 3 | C1-C2-N4-C5 -178°; C2-N4-C5-C6 -91°; N4-C5-C6-C7 61°; C5-C6-C7-F8 172°; C5-C6-N9-O10 108° | 1.40 |
| 4 | C1-C2-N4-C5 178°; C2-N4-C5-C6 95°; N4-C5-C6-C7 -67°; C5-C6-C7-F8 176°; C5-C6-N9-O10 -108° | 2.10 |
| 5 | C1-C2-N4-C5 -177°; C2-N4-C5-C6 79°; N4-C5-C6-C7 -170°; C5-C6-C7-F8 167°; C5-C6-N9-O10 0° | 2.96 |